# Isomers, computed (gas phase, 298.15 K)

## C5H7NO3 (±1.7 kJ/mol)

isomer: ΔH relative to the lowest isomer listed (kJ/mol)
- O=C1CC[C@@H](C(=O)O)N1: 0
- O=CN1C[C@@H](O)CC1=O: 58
- C[C@@H]1C(=O)N[C@@H]1C(=O)O: 71
- CC(=O)O[C@@H]1CC(=O)N1: 84

## C7H8BNO3 (±2 kJ/mol)

- OB(O)c1ncccc1[C@@H]1CO1: 0
- O/N=C/c1ccc(B(O)O)cc1: 28

## C11H8F3N3O3S (±1.3 kJ/mol)

- O=C(C/C=C\OC(F)(F)F)Nc1nc2csnc2cc1O: 0
- O=C(C/C=C/OC(F)(F)F)Nc1nc2csnc2cc1O: 4

## C12H17F3N4S (±4 kJ/mol)

- CC[C@@]12CCC[C@@H]1C[C@H](Sc1nnnn1C(F)(F)F)C2: 0
- CS/C=C/[C@@]1(NCc2cc(N)cn2C(F)(F)F)CCN1: 75

## C7H11ClO (±0.8 kJ/mol)

- OCC/C=C/[C@@H]1C[C@@H]1Cl: 0
- OCC/C=C/[C@@H]1C[C@H]1Cl: 2
- OCC/C=C\[C@@H]1C[C@H]1Cl: 2
- OCC/C=C\[C@@H]1C[C@@H]1Cl: 2

## C10H19N2O4P (±1.1 kJ/mol)

- CO[C@@]1(C(=O)[C@@H](C)N)[C@H](O)N[C@]1(C=O)P(C)C: 0
- CO[C@@]1(C(=O)[C@H](C)N)[C@@H](O)N[C@@]1(C=O)P(C)C: 11
- CO[C@@]1(C(=O)[C@@H](C)N)[C@@H](O)N[C@@]1(C=O)P(C)C: 13
- CO[C@@]1(C(=O)[C@@H](C)N)[C@@H](O)N[C@]1(C=O)P(C)C: 16

## C13H20N2O4 (±1.2 kJ/mol)

- COC[C@@](C)(c1cccc(C(=O)OC)c1)[C@H](O)NN: 0
- COC[C@@](C)(c1cccc(C(=O)OC)c1)[C@@H](O)NN: 1

## C18H12N4 (±1.3 kJ/mol)

- C(=N\c1cnnc2cccnc12)/c1cccc2ccccc12: 0
- C(=N/c1cnnc2cccnc12)/c1cccc2ccccc12: 8